## Enthalpies of isomers (calculated, gas phase, 298.15 K)

### C9H17NOS2 (±1 kJ/mol)

isomer	relative enthalpy (kJ/mol)
O[C@H]1CC[C@H]2CS[C@H](S)NC[C@H]2C1	16.9
O[C@H]1CC[C@@H]2CS[C@H](S)NC[C@@H]2C1	13.9
O[C@H]1CC[C@@H]2CS[C@H](S)NC[C@H]2C1	11.6
O[C@H]1CC[C@H]2CS[C@H](S)NC[C@@H]2C1	0.0

### C13H12ClN5O4 (±1.4 kJ/mol)

isomer	relative enthalpy (kJ/mol)
Cc1c(/C=N\O)cc(NC(=O)c2[nH]cnc2Cl)c(N)c1C(=O)O	5.8
Cc1c(/C=N/O)cc(NC(=O)c2[nH]cnc2Cl)c(N)c1C(=O)O	0.0

### C11H11NO2 (±3 kJ/mol)

isomer	relative enthalpy (kJ/mol)
C=C[C@H](O/C=C/C=O)c1ccncc1	185.0
COC(=O)Cc1cccc(CC#N)c1	0.0

### C10H19F3N6O4 (±1.4 kJ/mol)

isomer	relative enthalpy (kJ/mol)
NN(/C=C\NO)[C@]1(NO)CCCN(CO/C=N/O)[C@@H]1C(F)(F)F	5.5
NN(/C=C/NO)[C@]1(NO)CCCN(CO/C=N/O)[C@H]1C(F)(F)F	0.0
NN(/C=C/NO)[C@]1(NO)CCCN(CO/C=N\O)[C@@H]1C(F)(F)F	4.8
NN(/C=C/NO)[C@]1(NO)CCCN(CO/C=N\O)[C@H]1C(F)(F)F	8.7

### C7H10N2O3 (±0.9 kJ/mol)

isomer	relative enthalpy (kJ/mol)
C=C[C@H](N/C=C\[N+](=O)[O-])[C@H]1CO1	1.5
C=C[C@H](N/C=C/[N+](=O)[O-])[C@@H]1CO1	11.5
C=C[C@H](N/C=C\[N+](=O)[O-])[C@@H]1CO1	0.0
C=C[C@H](N/C=C/[N+](=O)[O-])[C@H]1CO1	12.3

### C8H15NOS (±0.9 kJ/mol)

isomer	relative enthalpy (kJ/mol)
OCC[C@H]1C[C@@H]2SCC[C@H]2N1	37.7
OCC[C@H]1C[C@@H]2SCC[C@@H]2N1	0.2
OCC[C@H]1C[C@H]2SCC[C@@H]2N1	37.1
OCC[C@H]1C[C@H]2SCC[C@H]2N1	0.0

### C7H8F3NO3 (±3 kJ/mol)

isomer	relative enthalpy (kJ/mol)
COC(=O)[C@H]1CC(=O)N(C(F)(F)F)C1	20.5
CC(=O)O[C@H]1CC(=O)N(C(F)(F)F)C1	0.0

### C9H15ClN2O (±2 kJ/mol)

isomer	relative enthalpy (kJ/mol)
NC(=O)[C@H]1CCC[C@H]2CNC[C@]21Cl	0.0
O/N=C/[C@H]1CC[C@]2(Cl)CCNC[C@H]12	210.8
N[C@]1(Cl)CCC[C@@H]2NC[C@H](C=O)[C@H]21	66.1
CC(C)CCN(C)c1coc(Cl)n1	158.1